**Bond dissociation enthalpy by substituent (calculated, isolated molecules, 298.15 K, from a machine-learned potential, ±2 kJ/mol)**

{"substituent": "isopropyl", "molecule": "isopropylcyclohexane, CC(C)C1CCCCC1", "product": "CC(C)C1CC[CH]CC1 + [H]", "bond_dissociation_enthalpy_kj_per_mol": 414}
{"substituent": "acetyl", "molecule": "acetylcyclohexane, CC(=O)C1CCCCC1", "product": "CC(=O)C1CC[CH]CC1 + [H]", "bond_dissociation_enthalpy_kj_per_mol": 414}
{"substituent": "tert-butyl", "molecule": "tert-butylcyclohexane, CC(C)(C)C1CCCCC1", "product": "CC(C)(C)C1CC[CH]CC1 + [H]", "bond_dissociation_enthalpy_kj_per_mol": 414}
{"substituent": "cyclopropyl", "molecule": "cyclopropylcyclohexane, C1CCC(C2CC2)CC1", "product": "[CH]1CCC(C2CC2)CC1 + [H]", "bond_dissociation_enthalpy_kj_per_mol": 414}
{"substituent": "vinyl", "molecule": "vinylcyclohexane, C=CC1CCCCC1", "product": "C=CC1CC[CH]CC1 + [H]", "bond_dissociation_enthalpy_kj_per_mol": 414}
{"substituent": "methylthio", "molecule": "methylthiocyclohexane, CSC1CCCCC1", "product": "CSC1CC[CH]CC1 + [H]", "bond_dissociation_enthalpy_kj_per_mol": 415}
{"substituent": "hydroxy", "molecule": "cyclohexanol, OC1CCCCC1", "product": "OC1CC[CH]CC1 + [H]", "bond_dissociation_enthalpy_kj_per_mol": 415}
{"substituent": "acetoxy", "molecule": "acetoxycyclohexane, CC(=O)OC1CCCCC1", "product": "CC(=O)OC1CC[CH]CC1 + [H]", "bond_dissociation_enthalpy_kj_per_mol": 416}

{"substituent": "methoxy", "molecule": "COC(=O)C1CN(OC)CCO1", "product": "COC(=O)C1CN(OC)C[CH]O1 + [H]", "bond_dissociation_enthalpy_kj_per_mol": 405}
{"substituent": "carbamoyl", "molecule": "COC(=O)C1CN(C(N)=O)CCO1", "product": "COC(=O)C1CN(C(N)=O)C[CH]O1 + [H]", "bond_dissociation_enthalpy_kj_per_mol": 407}
{"substituent": "hydroxy", "molecule": "COC(=O)C1CN(O)CCO1", "product": "COC(=O)C1CN(O)C[CH]O1 + [H]", "bond_dissociation_enthalpy_kj_per_mol": 408}
{"substituent": "bromo", "molecule": "COC(=O)C1CN(Br)CCO1", "product": "COC(=O)C1CN(Br)C[CH]O1 + [H]", "bond_dissociation_enthalpy_kj_per_mol": 410}
{"substituent": "acetoxy", "molecule": "COC(=O)C1CN(OC(C)=O)CCO1", "product": "COC(=O)C1CN(OC(C)=O)C[CH]O1 + [H]", "bond_dissociation_enthalpy_kj_per_mol": 410}
{"substituent": "benzyl", "molecule": "COC(=O)C1CN(Cc2ccccc2)CCO1", "product": "COC(=O)C1CN(Cc2ccccc2)C[CH]O1 + [H]", "bond_dissociation_enthalpy_kj_per_mol": 410}
{"substituent": "trifluoromethyl", "molecule": "COC(=O)C1CN(C(F)(F)F)CCO1", "product": "COC(=O)C1CN(C(F)(F)F)C[CH]O1 + [H]", "bond_dissociation_enthalpy_kj_per_mol": 411}
{"substituent": "acetamido", "molecule": "COC(=O)C1CN(NC(C)=O)CCO1", "product": "COC(=O)C1CN(NC(C)=O)C[CH]O1 + [H]", "bond_dissociation_enthalpy_kj_per_mol": 414}

{"substituent": "allyl", "molecule": "C=CCC(CN)Cc1ccc(C)cc1", "product": "C=CCC(C[NH])Cc1ccc(C)cc1 + [H]", "bond_dissociation_enthalpy_kj_per_mol": 414}
{"substituent": "propargyl", "molecule": "C#CCC(CN)Cc1ccc(C)cc1", "product": "C#CCC(C[NH])Cc1ccc(C)cc1 + [H]", "bond_dissociation_enthalpy_kj_per_mol": 415}
{"substituent": "H", "molecule": "Cc1ccc(CCCN)cc1", "product": "Cc1ccc(CCC[NH])cc1 + [H]", "bond_dissociation_enthalpy_kj_per_mol": 415}
{"substituent": "hydroxymethyl", "molecule": "Cc1ccc(CC(CN)CO)cc1", "product": "Cc1ccc(CC(C[NH])CO)cc1 + [H]", "bond_dissociation_enthalpy_kj_per_mol": 419}
{"substituent": "isopropenyl", "molecule": "C=C(C)C(CN)Cc1ccc(C)cc1", "product": "C=C(C)C(C[NH])Cc1ccc(C)cc1 + [H]", "bond_dissociation_enthalpy_kj_per_mol": 419}
{"substituent": "hydroxy", "molecule": "Cc1ccc(CC(O)CN)cc1", "product": "Cc1ccc(CC(O)C[NH])cc1 + [H]", "bond_dissociation_enthalpy_kj_per_mol": 419}
{"substituent": "fluoro", "molecule": "Cc1ccc(CC(F)CN)cc1", "product": "Cc1ccc(CC(F)C[NH])cc1 + [H]", "bond_dissociation_enthalpy_kj_per_mol": 419}
{"substituent": "acetoxy", "molecule": "CC(=O)OC(CN)Cc1ccc(C)cc1", "product": "CC(=O)OC(C[NH])Cc1ccc(C)cc1 + [H]", "bond_dissociation_enthalpy_kj_per_mol": 421}